Conformers, calculated (gas phase, atoms numbered as in the SMILES, hydrogens last, ±0.1 kcal/mol)

**CSCC(=O)C[C@@H](O)c1ccc(C#N)cc1**

conformer,shape,energy above the lowest (kcal/mol)
1,C1-S2-C3-C4 -70°; S2-C3-C4-O5 95°; C3-C4-C6-C7 162°; C4-C6-C7-O8 63°; C6-C7-O8-H25 -59°; hydrogen bond O8-H···O5 2.03 Å,0.00
2,C1-S2-C3-C4 69°; S2-C3-C4-O5 -96°; C3-C4-C6-C7 -179°; C4-C6-C7-O8 60°; C6-C7-O8-H25 -64°; hydrogen bond O8-H···O5 2.08 Å,0.71
3,C1-S2-C3-C4 68°; S2-C3-C4-O5 -96°; C3-C4-C6-C7 -176°; C4-C6-C7-O8 60°; C6-C7-O8-H25 -65°; hydrogen bond O8-H···O5 2.10 Å,0.76
4,C1-S2-C3-C4 -69°; S2-C3-C4-O5 107°; C3-C4-C6-C7 -120°; C4-C6-C7-O8 -65°; C6-C7-O8-H25 36°; hydrogen bond O8-H···O5 1.98 Å,1.48
5,C1-S2-C3-C4 70°; S2-C3-C4-O5 -96°; C3-C4-C6-C7 -119°; C4-C6-C7-O8 77°; C6-C7-O8-H25 -34°,1.77

**CSCC(=O)C[C@@H](O)c1ccc(C)cc1**

conformer,shape,energy above the lowest (kcal/mol)
1,C1-S2-C3-C4 -61°; S2-C3-C4-O5 107°; C3-C4-C6-C7 151°; C4-C6-C7-O8 175°; C6-C7-O8-H24 174°,0.00
2,C1-S2-C3-C4 -62°; S2-C3-C4-O5 106°; C3-C4-C6-C7 150°; C4-C6-C7-O8 176°; C6-C7-O8-H24 174°,0.03
3,C1-S2-C3-C4 -66°; S2-C3-C4-O5 103°; C3-C4-C6-C7 -101°; C4-C6-C7-O8 60°; C6-C7-O8-H24 177°,1.25
4,C1-S2-C3-C4 -67°; S2-C3-C4-O5 1°; C3-C4-C6-C7 -116°; C4-C6-C7-O8 -67°; C6-C7-O8-H24 38°; hydrogen bond O8-H···O5 2.00 Å,1.61

**CSCC(=O)CCO**

conformer,shape,energy above the lowest (kcal/mol)
1,C1-S2-C3-C4 -69°; S2-C3-C4-O5 95°; C3-C4-C6-C7 169°; C4-C6-C7-O8 64°; C6-C7-O8-H18 -65°; hydrogen bond O8-H···O5 2.14 Å,0.00
2,C1-S2-C3-C4 -65°; S2-C3-C4-O5 108°; C3-C4-C6-C7 126°; C4-C6-C7-O8 -60°; C6-C7-O8-H18 -38°,1.73
3,C1-S2-C3-C4 -67°; S2-C3-C4-O5 102°; C3-C4-C6-C7 -103°; C4-C6-C7-O8 62°; C6-C7-O8-H18 -175°,2.22
4,C1-S2-C3-C4 69°; S2-C3-C4-O5 -95°; C3-C4-C6-C7 -170°; C4-C6-C7-O8 -180°; C6-C7-O8-H18 180°,2.69
5,C1-S2-C3-C4 -64°; S2-C3-C4-O5 113°; C3-C4-C6-C7 -40°; C4-C6-C7-O8 -52°; C6-C7-O8-H18 -62°,2.88

**C[Si](C)(C)CC(=O)C[C@@H](O)C(N)=O**

conformer,shape,energy above the lowest (kcal/mol)
1,C1-Si2-C5-C6 175°; Si2-C5-C6-O7 82°; C5-C6-C8-C9 172°; C6-C8-C9-O10 164°; C8-C9-O10-H28 116°; hydrogen bond O10-H···O13 1.94 Å; hydrogen bond N12-H···O7 2.02 Å,0.00
2,C1-Si2-C5-C6 176°; Si2-C5-C6-O7 85°; C5-C6-C8-C9 -152°; C6-C8-C9-O10 -64°; C8-C9-O10-H28 48°; hydrogen bond O10-H···O7 1.93 Å,0.79
3,C1-Si2-C5-C6 -180°; Si2-C5-C6-O7 91°; C5-C6-C8-C9 -114°; C6-C8-C9-O10 148°; C8-C9-O10-H28 134°; hydrogen bond O10-H···O13 1.92 Å; hydrogen bond N12-H···O7 1.88 Å,1.85
4,C1-Si2-C5-C6 65°; Si2-C5-C6-O7 -11°; C5-C6-C8-C9 -147°; C6-C8-C9-O10 -67°; C8-C9-O10-H28 48°; hydrogen bond O10-H···O7 1.97 Å,2.47

**C[Si](C)(C)CC(=O)C[C@@H](O)C1CCC1**

conformer,shape,energy above the lowest (kcal/mol)
1,C1-Si2-C5-C6 -64°; Si2-C5-C6-O7 81°; C5-C6-C8-C9 167°; C6-C8-C9-O10 61°; C8-C9-O10-H29 -60°; hydrogen bond O10-H···O7 2.03 Å,0.00
2,C1-Si2-C5-C6 -54°; Si2-C5-C6-O7 -80°; C5-C6-C8-C9 -166°; C6-C8-C9-O10 56°; C8-C9-O10-H29 -68°; hydrogen bond O10-H···O7 2.15 Å,0.08
3,C1-Si2-C5-C6 148°; Si2-C5-C6-O7 -94°; C5-C6-C8-C9 -172°; C6-C8-C9-O10 56°; C8-C9-O10-H29 -64°; hydrogen bond O10-H···O7 2.06 Å,0.51
4,C1-Si2-C5-C6 -67°; Si2-C5-C6-O7 81°; C5-C6-C8-C9 159°; C6-C8-C9-O10 64°; C8-C9-O10-H29 -57°; hydrogen bond O10-H···O7 2.01 Å,1.47
5,C1-Si2-C5-C6 -66°; Si2-C5-C6-O7 82°; C5-C6-C8-C9 164°; C6-C8-C9-O10 63°; C8-C9-O10-H29 -59°; hydrogen bond O10-H···O7 2.03 Å,1.82